## Geometry, computed (isolated molecules, Å, at the energy minimum)

30
C6H10BF2N5O5S
H 3.303 1.436 0.082
C 2.545 1.008 -0.571
B 0.227 1.289 -0.923
C 1.717 -2.334 2.632
F -4.996 1.157 -1.303
C 2.570 -0.870 0.805
N -1.078 1.791 -0.429
H -5.137 2.466 0.196
O -0.528 -0.993 0.135
N 0.772 -2.547 -1.236
C -3.099 2.146 -0.364
H 0.816 -2.080 3.188
F -4.732 3.306 -1.564
H -0.585 0.655 -2.544
H 3.390 -0.516 1.421
H 2.739 1.236 -1.615
O 1.311 1.528 -0.152
S 0.268 -2.175 0.264
C -4.546 2.278 -0.698
N -2.594 2.548 0.826
C 1.672 -1.742 1.259
N -2.177 1.666 -1.172
H 1.296 -3.410 -1.269
H 2.582 -1.950 3.170
N -1.315 2.315 0.770
O -0.270 -3.367 0.826
H 1.236 -1.770 -1.689
H 1.776 -3.419 2.586
O 0.290 0.743 -2.151
O 2.546 -0.396 -0.481

Structure: C/C(=C/OCOB(O)n1nnc(C(F)F)n1)S(N)(=O)=O

25
C10H12O3
H 0.084 3.689 1.344
H 2.790 -1.776 -1.205
H 1.715 -3.425 -2.733
H 1.832 -2.924 -0.291
H 0.894 2.421 -0.335
C 0.990 -0.971 -0.406
H -0.446 -2.223 0.602
H 1.074 -1.808 -3.040
C -2.082 -0.609 1.751
C -0.522 1.144 0.660
O -1.286 2.140 1.209
H -1.641 4.096 1.480
C 1.134 -2.610 -2.304
O -2.349 -1.769 1.920
C 0.593 1.407 -0.126
C -0.133 -1.211 0.380
C 1.335 0.354 -0.650
H -0.950 3.703 -0.110
H -2.476 1.218 2.059
O -2.837 0.351 2.300
C -0.914 3.485 0.957
C 1.769 -2.106 -1.009
H 0.123 -2.970 -2.120
C -0.901 -0.183 0.922
H 2.204 0.577 -1.256

Structure: CCc1ccc(OC)c(C(=O)O)c1

40
C11H21N3O4S
O -1.469 -2.660 -1.580
C 0.005 -1.171 -0.231
C -1.155 1.795 -2.527
H -0.549 2.929 -0.090
H -2.984 2.051 -1.430
O -2.038 -2.176 0.499
C -0.927 0.340 -2.134
H 2.541 0.023 -1.714
C 1.818 0.026 3.423
H 0.476 1.555 1.556
N 0.501 -1.135 1.125
H 0.680 0.784 -0.772
H 3.591 -1.385 -1.388
H 0.325 -1.298 3.845
H -1.232 -0.841 2.309
H -2.117 0.520 0.351
H 2.850 -0.503 -0.016
N -1.413 2.398 -0.130
C -0.283 0.261 -0.747
H -0.711 -2.531 -2.179
H 2.200 -0.080 4.436
N 0.423 -0.390 3.413
H 1.893 1.079 3.158
S 1.392 -1.959 -1.131
C -1.988 2.500 -1.466
C 2.729 -0.814 -1.049
O 1.753 -3.129 -0.386
H -1.893 -0.172 -2.112
H -1.652 1.844 -3.497
C -1.148 1.026 0.277
H 0.632 -2.087 1.449
H -0.314 -0.166 -2.878
C -1.257 -2.069 -0.405
H -2.119 3.555 -1.703
C -0.260 -0.376 2.143
H 2.459 -0.544 2.744
C -0.482 1.033 1.638
H -0.193 2.307 -2.630
O 1.017 -2.113 -2.521
H -1.101 1.573 2.350

Structure: CN[C@H]1C[C@H]2NCCC[C@@H]2[C@@](C(=O)O)(S(C)(=O)=O)N1

40
C11H21N3O4S
H -1.307 2.840 -2.239
C 0.260 -1.095 1.140
C 2.404 -1.692 2.095
H 0.431 -1.832 0.348
H 2.985 0.361 2.373
H -2.965 -0.517 -2.281
C -0.352 3.301 -1.995
H 0.790 -0.954 3.089
S 0.181 2.680 -0.433
O -0.788 3.110 0.547
O 0.090 -0.868 -2.239
O 1.317 0.953 -2.490
H 4.086 -0.560 1.358
H 2.869 -2.017 3.026
C 3.031 -0.400 1.588
C 2.298 0.104 0.350
H 0.690 0.958 1.503
C -2.003 -0.559 0.212
H -0.477 4.370 -1.835
H 2.415 -0.627 -0.457
N -1.999 -1.615 -0.801
N -1.491 0.667 -0.395
H 2.564 -2.486 1.361
H -3.033 -0.324 0.501
C 0.807 0.261 0.663
H -1.844 1.453 0.141
H -0.650 -1.227 -1.660
H -2.054 -2.517 -0.348
H -3.018 -2.267 -2.510
H -1.587 -1.969 1.799
H -1.385 -0.275 2.233
H -4.069 -1.497 -1.300
H 0.404 3.085 -2.740
C 0.508 0.325 -1.854
H 2.718 1.042 -0.001
C -3.083 -1.471 -1.773
N 0.962 -1.590 2.317
O 1.554 3.013 -0.223
C -0.036 0.841 -0.509
C -1.222 -1.006 1.437

Structure: CN[C@H]1C[C@@H]2NCCC[C@H]2[C@](C(=O)O)(S(C)(=O)=O)N1

40
C11H21N3O4S
H -0.258 -0.959 1.739
O -2.852 0.690 -0.208
H -0.689 1.387 1.378
O -2.169 -2.514 -1.669
H -0.944 2.720 -3.591
H -1.931 -3.249 1.003
H -0.993 3.182 -1.176
H 3.001 0.912 3.117
H -2.262 1.302 -0.749
O -2.648 -1.062 1.121
N -0.410 0.029 -1.524
H 1.995 -1.296 2.774
C 0.791 1.747 -0.133
H 0.768 2.821 0.063
H -1.042 -4.470 0.025
H 2.076 -0.694 -0.221
O 0.303 -2.665 -1.633
C 0.199 -0.507 0.855
C -1.690 2.320 -2.899
H 1.549 -2.177 0.508
H 0.718 1.071 3.098
C 0.012 1.417 -1.408
C 0.304 1.013 1.116
H -0.138 -3.343 1.072
C -2.204 -0.355 0.247
C 2.492 0.706 2.177
H -1.960 1.315 -3.216
H 3.078 1.194 1.395
C -1.022 -3.470 0.456
C 1.595 -1.103 0.670
C -0.795 -0.682 -0.314
H -2.578 2.945 -2.927
C 2.436 -0.793 1.908
N 1.178 1.346 2.238
H 0.278 -0.521 -2.021
S -0.938 -2.407 -0.949
H 1.833 1.491 -0.313
H 0.661 1.596 -2.271
H 3.446 -1.188 1.787
N -1.187 2.252 -1.525

Structure: CN[C@H]1C[C@@H]2NCCC[C@@H]2[C@](C(=O)O)(S(C)(=O)=O)N1

14
C5H7ClO
C -0.017 0.364 1.147
C -0.562 -0.222 -0.113
H 0.890 -1.784 -0.121
H -1.125 2.247 0.602
H -1.582 0.025 -0.399
Cl 0.919 2.919 1.605
H 0.301 -1.192 -2.329
C 0.468 0.863 -0.180
C -0.157 1.798 0.788
O -0.226 -1.854 -1.877
H -0.780 -2.348 -0.015
H 0.534 -0.079 1.957
H 1.465 0.876 -0.583
C -0.129 -1.613 -0.483

Structure: OC[C@H]1[C@@H]2[C@@H](Cl)[C@H]12